# Bond dissociation enthalpy by substituent, computed (gas phase, 298.15 K, machine-learned potential, ±0.5 kcal/mol)

substituent	molecule	product	bond dissociation enthalpy (kcal/mol)
tert-butyl	CC(C)(C)c1ccc2ccccc2n1	CC(C)(C)c1ccc2c[c]ccc2n1 + [H]	113.0
H	c1ccc2ncccc2c1	[c]1ccc2ncccc2c1 + [H]	113.0
benzyl	c1ccc(Cc2ccc3ccccc3n2)cc1	[c]1ccc2nc(Cc3ccccc3)ccc2c1 + [H]	113.0
isopropyl	CC(C)c1ccc2ccccc2n1	CC(C)c1ccc2c[c]ccc2n1 + [H]	113.0
phenyl	c1ccc(-c2ccc3ccccc3n2)cc1	[c]1ccc2nc(-c3ccccc3)ccc2c1 + [H]	113.0
vinyl	C=Cc1ccc2ccccc2n1	C=Cc1ccc2c[c]ccc2n1 + [H]	113.0
acetyl	CC(=O)c1ccc2ccccc2n1	CC(=O)c1ccc2c[c]ccc2n1 + [H]	113.1
carbamoyl	NC(=O)c1ccc2ccccc2n1	NC(=O)c1ccc2c[c]ccc2n1 + [H]	113.1
methylthio	CSc1ccc2ccccc2n1	CSc1ccc2c[c]ccc2n1 + [H]	113.2
acetoxy	CC(=O)Oc1ccc2ccccc2n1	CC(=O)Oc1ccc2c[c]ccc2n1 + [H]	113.2
trifluoromethyl	FC(F)(F)c1ccc2ccccc2n1	FC(F)(F)c1ccc2c[c]ccc2n1 + [H]	113.2
acetamido	CC(=O)Nc1ccc2ccccc2n1	CC(=O)Nc1ccc2c[c]ccc2n1 + [H]	113.2
hydroxymethyl	OCc1ccc2ccccc2n1	OCc1ccc2c[c]ccc2n1 + [H]	113.2
amino	Nc1ccc2ccccc2n1	Nc1ccc2c[c]ccc2n1 + [H]	113.2
bromo	Brc1ccc2ccccc2n1	Brc1ccc2c[c]ccc2n1 + [H]	113.2
methoxy	COc1ccc2ccccc2n1	COc1ccc2c[c]ccc2n1 + [H]	113.2
cyano	N#Cc1ccc2ccccc2n1	N#Cc1ccc2c[c]ccc2n1 + [H]	113.2
fluoro	Fc1ccc2ccccc2n1	Fc1ccc2c[c]ccc2n1 + [H]	113.3
methylsulfonyl	CS(=O)(=O)c1ccc2ccccc2n1	CS(=O)(=O)c1ccc2c[c]ccc2n1 + [H]	113.3
carboxy	O=C(O)c1ccc2ccccc2n1	O=C(O)c1ccc2c[c]ccc2n1 + [H]	113.3

substituent	molecule	product	bond dissociation enthalpy (kcal/mol)
ethyl	CCCCCCCCO	[CH2]CCCC + [CH2]CCO	88.1
benzyl	OCCCCCCCc1ccccc1	[CH2]CCO + [CH2]CCCc1ccccc1	88.6
methyl	CCCCCCCO	[CH2]CCC + [CH2]CCO	88.7
aminomethyl	NCCCCCCCO	[CH2]CCCN + [CH2]CCO	88.8
ethynyl	C#CCCCCCCO	C#CCC[CH2] + [CH2]CCO	88.9
cyclopropyl	OCCCCCCC1CC1	[CH2]CCO + [CH2]CCC1CC1	88.9
acetyl	CC(=O)CCCCCCO	[CH2]CCC(C)=O + [CH2]CCO	88.9
mercapto	OCCCCCCS	[CH2]CCO + [CH2]CCS	89.0
fluoro	OCCCCCCF	[CH2]CCO + [CH2]CCF	89.0
carboxy	O=C(O)CCCCCCO	[CH2]CCC(=O)O + [CH2]CCO	89.1
methoxycarbonyl	COC(=O)CCCCCCO	[CH2]CCC(=O)OC + [CH2]CCO	89.1
phenyl	OCCCCCCc1ccccc1	[CH2]CCO + [CH2]CCc1ccccc1	89.1
chloro	OCCCCCCCl	[CH2]CCO + [CH2]CCCl	89.2
methoxy	COCCCCCCO	[CH2]CCOC + [CH2]CCO	89.3
trifluoromethyl	OCCCCCCC(F)(F)F	[CH2]CCO + [CH2]CCC(F)(F)F	89.4
formyl	O=CCCCCCCO	[CH2]CCC=O + [CH2]CCO	89.7
cyano	N#CCCCCCCO	[CH2]CCC#N + [CH2]CCO	90.2
methylthio	CSCCCCCCO	[CH2]CCSC + [CH2]CCO	90.2
hydroxymethyl	OCCCCCCCO	[CH2]CCO + [CH2]CCCO	90.5
amino	NCCCCCCO	[CH2]CCN + [CH2]CCO	91.1

substituent	molecule	product	bond dissociation enthalpy (kcal/mol)
H	O=CC(=O)C1CC1	[CH]=O + O=[C]C1CC1	73.4
4-pyridyl	O=C(C(=O)C1CC1)c1ccncc1	O=[C]c1ccncc1 + O=[C]C1CC1	73.8
2-furyl	O=C(C(=O)C1CC1)c1ccco1	O=[C]c1ccco1 + O=[C]C1CC1	75.0
2-oxopropyl	CC(=O)CC(=O)C(=O)C1CC1	CC(=O)C[C]=O + O=[C]C1CC1	75.8
methoxy	COC(=O)C(=O)C1CC1	CO[C]=O + O=[C]C1CC1	80.7
amino	NC(=O)C(=O)C1CC1	N[C]=O + O=[C]C1CC1	80.7